Bonds broken and formed (calculated, isolated molecules, 298.15 K, bond dissociation enthalpies in kJ/mol, from a machine-learned potential, ±2 kJ/mol)

CN(C)N1CC1 + chlorine, ClCl → CN(CCl)N1CC1 + hydrogen chloride, Cl: ΔH -130 kJ/mol
  broken: C-H in CN(C)N1CC1 400, Cl-Cl in chlorine, ClCl 242
  formed: C-Cl in CN(CCl)N1CC1 341, H-Cl in hydrogen chloride, Cl 431

NCC=C=CCC(=O)O + hydrogen bromide, Br → O=C(O)CBr + C=C=CCN: ΔH 42 kJ/mol
  broken: C-C in NCC=C=CCC(=O)O 314, Br-H in hydrogen bromide, Br 365
  formed: C-Br in O=C(O)CBr 260, C-H in C=C=CCN 377